Conformers (computed, isolated molecules, atoms numbered as in the SMILES, hydrogens last, ±0.4 kJ/mol):

c1ccc(C/N=N/[C@@H]2CCOc3ccccc32)cc1:

{"conformer": "1", "shape": "C3-C4-C5-N6 -66°; C4-C5-N6-N7 107°; N6-N7-C8-C9 -138°", "relative_energy_kj_per_mol": 0.0}
{"conformer": "2", "shape": "C3-C4-C5-N6 99°; C4-C5-N6-N7 104°; N6-N7-C8-C9 -127°", "relative_energy_kj_per_mol": 4.1}
{"conformer": "3", "shape": "C3-C4-C5-N6 90°; C4-C5-N6-N7 103°; N6-N7-C8-C9 -129°", "relative_energy_kj_per_mol": 4.3}

c1ccc(CN[C@@]23OCO[C@H]2NCS3)cc1:

{"conformer": "1", "shape": "C3-C4-C5-N6 120°; C4-C5-N6-C7 -175°; C5-N6-C7-O8 69°", "relative_energy_kj_per_mol": 0.0}
{"conformer": "2", "shape": "C3-C4-C5-N6 -45°; C4-C5-N6-C7 -98°; C5-N6-C7-O8 -33°", "relative_energy_kj_per_mol": 6.3}
{"conformer": "3", "shape": "C3-C4-C5-N6 50°; C4-C5-N6-C7 90°; C5-N6-C7-O8 114°", "relative_energy_kj_per_mol": 6.5}
{"conformer": "4", "shape": "C3-C4-C5-N6 37°; C4-C5-N6-C7 99°; C5-N6-C7-O8 87°", "relative_energy_kj_per_mol": 7.1}
{"conformer": "5", "shape": "C3-C4-C5-N6 -114°; C4-C5-N6-C7 174°; C5-N6-C7-O8 74°", "relative_energy_kj_per_mol": 20.0}

c1ccc(CN[C@@H]2C[C@@H]3CCCCC[C@@H]3CN2)cc1:

{"conformer": "1", "shape": "C3-C4-C5-N6 73°; C4-C5-N6-C7 164°; C5-N6-C7-C8 64°; N6 on C7 equatorial; C10 on C9 equatorial; C14 on C15 axial", "relative_energy_kj_per_mol": 0.0}
{"conformer": "2", "shape": "C3-C4-C5-N6 135°; C4-C5-N6-C7 -79°; C5-N6-C7-C8 -155°; N6 on C7 equatorial; C10 on C9 equatorial; C14 on C15 axial", "relative_energy_kj_per_mol": 0.2}
{"conformer": "3", "shape": "C3-C4-C5-N6 -95°; C4-C5-N6-C7 60°; C5-N6-C7-C8 -169°; N6 on C7 equatorial; C10 on C9 equatorial; C14 on C15 axial", "relative_energy_kj_per_mol": 3.2}
{"conformer": "4", "shape": "C3-C4-C5-N6 -137°; C4-C5-N6-C7 -178°; C5-N6-C7-C8 -163°; N6 on C7 equatorial; C10 on C9 equatorial; C14 on C15 axial", "relative_energy_kj_per_mol": 6.0}
{"conformer": "5", "shape": "C3-C4-C5-N6 -121°; C4-C5-N6-C7 61°; C5-N6-C7-C8 -143°; N6 on C7 equatorial; C10 on C9 equatorial; C14 on C15 axial", "relative_energy_kj_per_mol": 6.3}

c1ccc(CN[C@@H]2C[C@@H]3CCCCC[C@H]3CN2)cc1:

{"conformer": "1", "shape": "C3-C4-C5-N6 -119°; C4-C5-N6-C7 175°; C5-N6-C7-C8 -164°; N6 on C7 equatorial; C10 on C9 equatorial; C14 on C15 equatorial", "relative_energy_kj_per_mol": 0.0}
{"conformer": "2", "shape": "C3-C4-C5-N6 51°; C4-C5-N6-C7 62°; C5-N6-C7-C8 179°; N6 on C7 equatorial; C10 on C9 equatorial; C14 on C15 equatorial", "relative_energy_kj_per_mol": 0.7}
{"conformer": "3", "shape": "C3-C4-C5-N6 -136°; C4-C5-N6-C7 69°; C5-N6-C7-C8 -174°; N6 on C7 equatorial; C10 on C9 equatorial; C14 on C15 equatorial", "relative_energy_kj_per_mol": 0.8}
{"conformer": "4", "shape": "C3-C4-C5-N6 -40°; C4-C5-N6-C7 172°; C5-N6-C7-C8 -173°; N6 on C7 equatorial; C10 on C9 equatorial; C14 on C15 equatorial", "relative_energy_kj_per_mol": 2.1}
{"conformer": "5", "shape": "C3-C4-C5-N6 125°; C4-C5-N6-C7 170°; C5-N6-C7-C8 48°; N6 on C7 equatorial; C10 on C9 equatorial; C14 on C15 equatorial", "relative_energy_kj_per_mol": 6.3}